**Conformers, calculated (gas phase, atoms numbered as in the SMILES, hydrogens last, machine-learned potential, ±0.4 kJ/mol)**

**CC(=O)C(=O)CCC(=O)N(C)C**

conformer: shape, relative energy (kJ/mol)
- 1: C1-C2-C4-O5 -30°; C2-C4-C6-C7 -130°; C4-C6-C7-C8 57°; C6-C7-C8-O9 -6°; C7-C8-N10-C11 8°, 0.00
- 2: C1-C2-C4-O5 -29°; C2-C4-C6-C7 -129°; C4-C6-C7-C8 58°; C6-C7-C8-O9 -7°; C7-C8-N10-C11 -3°, 0.05
- 3: C1-C2-C4-O5 -30°; C2-C4-C6-C7 -35°; C4-C6-C7-C8 -45°; C6-C7-C8-O9 11°; C7-C8-N10-C11 -178°, 2.06
- 4: C1-C2-C4-O5 30°; C2-C4-C6-C7 36°; C4-C6-C7-C8 45°; C6-C7-C8-O9 -12°; C7-C8-N10-C11 -178°, 2.08
- 5: C1-C2-C4-O5 1°; C2-C4-C6-C7 -179°; C4-C6-C7-C8 -180°; C6-C7-C8-O9 0°; C7-C8-N10-C11 175°, 11.64

**CS[C@@H]1NC(=O)[C@@H]1C(C)C**

- 1: C1-S2-C3-N4 -75°; C5-C7-C8-C9 62°, 0.00
- 2: C1-S2-C3-N4 36°; C5-C7-C8-C9 60°, 1.37
- 3: C1-S2-C3-N4 -149°; C5-C7-C8-C9 64°, 1.54
- 4: C1-S2-C3-N4 -84°; C5-C7-C8-C9 89°, 5.17
- 5: C1-S2-C3-N4 -166°; C5-C7-C8-C9 92°, 5.92

**CS[C@@H]1NC(=O)[C@H]1C(C)C**

- 1: C1-S2-C3-N4 54°; C5-C7-C8-C9 -70°, 0.00
- 2: C1-S2-C3-N4 55°; C5-C7-C8-C9 43°, 1.95
- 3: C1-S2-C3-N4 -75°; C5-C7-C8-C9 -69°, 3.72
- 4: C1-S2-C3-N4 -175°; C5-C7-C8-C9 -68°, 5.29

**C[C@@H]1N[C@H](N(C)c2ncn[nH]2)C[C@@H]1S(N)(=O)=O**

- 1: N3-C4-N5-C6 159°; C4-N5-C7-N8 -145°; C12-C13-S14-N15 -67°; C13-S14-N15-H32 -128°; hydrogen bond N11-H···N3 2.18 Å, 0.00
- 2: N3-C4-N5-C6 -164°; C4-N5-C7-N8 153°; C12-C13-S14-N15 56°; C13-S14-N15-H32 116°; hydrogen bond N11-H···N3 2.11 Å, 5.39
- 3: N3-C4-N5-C6 156°; C4-N5-C7-N8 -155°; C12-C13-S14-N15 171°; C13-S14-N15-H32 -120°; hydrogen bond N11-H···O16 2.23 Å, 5.51
- 4: N3-C4-N5-C6 -165°; C4-N5-C7-N8 155°; C12-C13-S14-N15 -65°; C13-S14-N15-H32 -122°; hydrogen bond N11-H···N3 2.10 Å, 10.08